Calculated geometry (gas phase, Å, at the energy minimum)

O=C(c1cocn1)[C@@H]1CC[C@@H]2SCN[C@H]21, C10H12N2O2S:

27
O=C(c1cocn1)[C@@H]1CC[C@@H]2SCN[C@H]21
O -2.5795 -0.1125 0.6300
C -1.6656 -0.2529 -0.1580
C -1.8029 0.2227 -1.5495
C -2.8523 0.8877 -2.0905
O -2.5634 1.1471 -3.3909
C -1.3309 0.6138 -3.5723
N -0.8251 0.0551 -2.5303
C -0.3311 -0.8425 0.2197
C -0.3577 -1.7894 1.4481
C 0.8702 -1.4174 2.3369
C 1.7072 -0.5811 1.3838
S 2.9180 0.6489 1.8975
C 2.2737 1.8423 0.5830
N 1.2532 1.1835 -0.2095
C 0.6308 0.2457 0.6951
H -3.7973 1.2241 -1.7105
H -0.9033 0.7086 -4.5537
H 0.0987 -1.3277 -0.6573
H -0.3066 -2.8257 1.1199
H -1.2902 -1.6577 1.9924
H 0.5634 -0.8096 3.1877
H 1.3864 -2.2955 2.7161
H 2.1636 -1.2383 0.6376
H 3.0965 2.1814 -0.0383
H 1.8448 2.6845 1.1188
H 1.6765 0.6761 -0.9785
H 0.1227 0.8286 1.4726

Rotational constants (GHz): 1.057, 0.339, 0.283

O=C(c1cocn1)[C@@H]1CC[C@H]2SCN[C@H]21, C10H12N2O2S:

27
O=C(c1cocn1)[C@@H]1CC[C@H]2SCN[C@H]21
O 1.2133 1.9427 -1.0162
C 0.1850 1.3338 -0.7946
C -1.0973 1.8407 -1.3244
C -1.2960 2.9638 -2.0562
O -2.6213 3.0595 -2.3324
C -3.1655 1.9683 -1.7403
N -2.3256 1.2092 -1.1297
C 0.1236 0.0959 0.0621
C -0.2753 0.4309 1.5080
C 0.1166 -0.8446 2.2492
C 1.4679 -1.2318 1.6349
S 1.7558 -3.0076 1.4528
C 1.1254 -2.9053 -0.2677
N 1.6226 -1.6709 -0.8244
C 1.4660 -0.6261 0.1833
H -0.6491 3.7338 -2.4297
H -4.2288 1.8454 -1.8385
H -0.6276 -0.5792 -0.3531
H -1.3294 0.6843 1.6013
H 0.3179 1.2773 1.8637
H -0.6146 -1.6277 2.0399
H 0.1706 -0.7215 3.3293
H 2.2908 -0.8220 2.2174
H 0.0362 -2.8919 -0.2451
H 1.4622 -3.7695 -0.8326
H 2.6084 -1.7861 -1.0208
H 2.2683 0.0988 0.0639

Rotational constants (GHz): 1.382, 0.276, 0.270